**Computed vibrations of O=C(Oc1ncns1)[C@H]1C[C@@H]2CCCC[C@H]2S1, C11H14N2O2S2 (gas phase, harmonic)**

Harmonic vibrations (cm^-1): 27, 36, 51, 91, 110, 143, 165, 190, 252, 292, 297, 323, 338, 340, 377, 410, 437, 479, 525, 545, 564, 626, 651, 668, 713, 734, 761, 782, 799, 822, 854, 872, 883, 890, 918, 929, 959, 977, 990, 1027, 1069, 1078, 1106, 1122, 1135, 1142, 1175, 1183, 1205, 1218, 1232, 1245, 1258, 1289, 1300, 1311, 1314, 1329, 1354, 1370, 1374, 1377, 1388, 1394, 1408, 1439, 1483, 1491, 1492, 1496, 1507, 1554, 1804, 3014, 3015, 3024, 3028, 3031, 3038, 3051, 3076, 3082, 3085, 3091, 3107, 3111, 3232
Zero-point energy: 155.1 kcal/mol
Entropy at 298.15 K (vibrations below 60 cm^-1 counted as 60): 512.0 J/(mol K)
Rotational constants (GHz): 0.995, 0.185, 0.178